# Calculated geometry and vibrations of C=Cc1cccc(/C=C/CC(C)C)c1, C14H18 (gas phase, Å, at the energy minimum)

Frequencies (harmonic, cm-1): 14, 30, 46, 62, 79, 126, 195, 210, 223, 233, 260, 274, 307, 382, 402, 417, 426, 457, 485, 543, 554, 635, 673, 721, 762, 797, 817, 858, 892, 912, 920, 923, 931, 938, 962, 979, 987, 995, 1014, 1018, 1059, 1072, 1114, 1144, 1159, 1188, 1191, 1202, 1244, 1265, 1299, 1315, 1330, 1335, 1351, 1354, 1372, 1384, 1406, 1422, 1458, 1470, 1482, 1494, 1500, 1510, 1516, 1524, 1626, 1649, 1682, 1706, 3010, 3014, 3025, 3028, 3059, 3097, 3102, 3110, 3118, 3134, 3140, 3151, 3159, 3176, 3177, 3190, 3204, 3246
Zero-point energy: 175.0 kcal/mol
Entropy at 298.15 K (vibrations below 60 cm^-1 counted as 60): 509.7 J/(mol K)
Rotational constants (GHz): 1.511, 0.255, 0.231

32
C=Cc1cccc(/C=C/CC(C)C)c1 C14H18
C 2.8290 -3.3450 -1.9904
C -2.6316 2.8243 3.0878
H 3.4368 -3.5353 -2.8679
H 3.6772 -4.9653 -0.9549
H 0.9882 0.1190 -4.4105
C 1.0184 -0.4105 -3.4686
C 1.9160 -2.2007 -2.1094
H -0.3035 1.3619 3.3335
C 0.2226 -0.6958 -1.2038
C -0.6168 -0.3067 -0.0636
C -1.2954 0.8384 0.0680
H 2.3995 -4.0188 -0.0245
H -3.1595 1.3773 0.9254
C 1.8769 -1.4949 -3.3115
C -2.1331 1.1896 1.2547
H 2.5153 -1.8033 -4.1290
C -0.2568 2.1827 2.6142
H -1.2386 1.5885 -0.7151
C 0.1953 -0.0134 -2.4285
C -1.6328 2.4268 2.0093
H -0.4803 0.8182 -2.5692
H -2.1700 0.3407 1.9436
H -1.5545 3.2491 1.2906
H 0.4752 1.9178 1.8525
H 0.1002 3.0682 3.1401
H 1.0927 -2.3157 -0.1244
C 2.9720 -4.1482 -0.9320
H -2.7381 2.0219 3.8205
H -0.6648 -1.0265 0.7482
H -2.3022 3.7173 3.6186
H -3.6159 3.0245 2.6646
C 1.0787 -1.7862 -1.0684